Geometry, computed (isolated molecules, Å, at the energy minimum)

**CN(/C=C\OC(F)(F)F)Cc1ccco1, C9H10F3NO2**

25
CN(/C=C\OC(F)(F)F)Cc1ccco1 C9H10F3NO2
C 0.7126 0.9729 3.0190
O 1.4128 -0.8803 1.9914
F -3.2025 1.8106 -2.2994
C -2.9026 0.8470 -1.4264
O -1.7251 1.0522 -0.8129
H 0.6569 1.7910 3.7145
C 0.2919 -0.4409 1.3406
C 0.3875 0.2917 -1.7157
H -1.0363 1.2491 1.6164
H 1.9843 -2.4434 -0.8450
H 1.1718 0.5625 -2.4104
C 1.9779 -1.3836 -1.0920
N 0.6048 -0.9039 -1.0723
H 2.3854 -1.2634 -2.0931
H 0.0310 -2.2882 0.3444
H 2.6197 -0.8602 -0.3783
H 2.5019 -0.2190 3.6215
C 1.6480 -0.0058 3.0060
C -0.1299 -1.2282 0.1478
H -1.1892 -1.0760 -0.0232
H -0.6231 2.0496 -2.2950
F -3.8441 0.8173 -0.4975
C -0.1731 0.6902 1.9296
C -0.6247 1.1675 -1.6776
F -2.9358 -0.3088 -2.0924

Rotational constants (GHz): 1.018, 0.369, 0.308

**C/C=N/N, C2H6N2**

10
C/C=N/N C2H6N2
H -1.1393 0.3800 -0.5964
H 0.7953 2.1001 -0.4494
H 1.4393 1.1810 0.9237
C -0.2014 0.2533 -0.0470
H -0.0869 2.0703 1.0686
H 0.0547 -2.7765 -0.3378
C 0.5321 1.4703 0.4007
N 0.2457 -0.9100 0.2160
N -0.5437 -1.9829 -0.1750
H -1.0958 -1.7857 -1.0034

Rotational constants (GHz): 43.251, 4.232, 3.970

**CC(=O)[C@H]1CC[C@@H](COc2ncn(C(F)(F)F)n2)N1, C10H13F3N4O2**

32
CC(=O)[C@H]1CC[C@@H](COc2ncn(C(F)(F)F)n2)N1 C10H13F3N4O2
H 1.6701 2.2277 -1.1291
N -1.5344 -2.2399 -1.8644
C -0.9406 0.9678 -0.3375
C -1.6878 -0.9699 -1.3910
F -5.0264 -0.1956 -3.4130
H 2.0342 1.5067 2.8223
C -2.7051 -2.4880 -2.3925
H 3.7346 -0.1770 4.0438
C 2.6233 -0.4542 2.2614
C -4.8742 -1.2512 -2.6319
C 3.9380 -0.3688 2.9891
H 4.4759 -1.3070 2.8959
C 1.5907 1.4307 -0.3905
F -5.6611 -1.0963 -1.5790
H 0.0656 2.4856 0.7025
N -3.5191 -1.4168 -2.2490
H -3.0120 -3.3952 -2.8809
N 0.5401 0.6596 1.5965
F -5.2562 -2.3370 -3.2939
O -0.6790 -0.3724 -0.7784
H 0.4406 -0.3252 1.3599
H 2.8281 2.5986 0.9518
N -2.8670 -0.4137 -1.5902
C 0.2807 1.4557 0.3965
C 2.6311 1.5522 0.7213
H -1.8114 0.9645 0.3178
H 4.5434 0.4574 2.6191
H 3.5812 1.0876 0.4606
H -1.1549 1.5935 -1.2047
O 2.1301 -1.5133 1.9426
C 1.9418 0.8634 1.9436
H 1.6798 0.4705 -0.8986

Rotational constants (GHz): 1.090, 0.133, 0.127

**CP(C)[C@H]1CNC[C@@H](COc2cnc3ccoc3c2)C1, C15H21N2O2P**

41
CP(C)[C@H]1CNC[C@@H](COc2cnc3ccoc3c2)C1 C15H21N2O2P
C 6.4111 1.7201 2.5607
P -3.3422 -2.2870 -1.8956
H -1.0320 -1.7082 -0.2397
C -0.7013 0.4134 -0.1098
N -2.9312 0.7924 0.7693
H 0.8935 -0.6179 0.9048
C 2.9324 2.6259 1.8932
C 4.6911 0.6473 1.5662
C -3.4585 -0.4267 0.1705
H -3.4802 1.0442 1.5791
H -5.0142 -0.7826 -2.9047
H -2.9019 0.1116 -1.8222
H 7.7171 -0.0396 2.1869
O 1.2281 1.4192 0.8477
H -0.8064 1.2911 -0.7525
C -2.7192 -0.7193 -1.1318
H -2.9807 -2.8986 -4.2085
H 3.1728 -0.5377 0.5859
H -5.4520 -2.4950 -3.0590
C 2.5237 1.4365 1.2495
H -2.6504 -1.1705 -3.9798
H -1.3708 -0.2047 1.8285
C 5.0256 1.8452 2.1913
H -0.6626 -0.9501 -1.7841
H -4.5215 -0.2810 -0.0200
C -1.2178 -0.8180 -0.8527
H -1.2036 1.5509 1.6497
H 2.1991 3.4130 2.0125
O 5.7588 -0.1891 1.5272
H -3.3518 -1.2990 0.8362
C -2.5319 -2.1632 -3.5413
C 6.7859 0.4936 2.1387
N 4.1500 2.8478 2.3616
C -1.5330 0.6457 1.1435
H -5.6770 -1.6771 -1.5199
H 7.0251 2.4454 3.0630
C 0.7617 0.2315 0.2241
H -1.4713 -2.3950 -3.4615
C -5.0278 -1.7457 -2.3910
H 1.3409 0.0380 -0.6845
C 3.4224 0.3933 1.0686

Rotational constants (GHz): 0.896, 0.099, 0.092

**C#CC[C@H]1CN=NN1, C5H7N3**

15
C#CC[C@H]1CN=NN1 C5H7N3
N 0.8820 0.4770 -2.2183
H 1.2425 0.2185 1.0113
N 0.1826 1.3944 -0.3648
H -0.6929 1.7307 0.0111
H 1.5412 -1.3291 -1.3364
H 2.5407 0.0999 -1.0077
C 1.5183 -0.2676 -1.1035
H -2.8653 0.4205 2.8620
N 0.1481 1.3676 -1.7516
C -2.1892 0.0395 2.1373
C -0.4798 -0.9023 0.3233
C -1.4295 -0.4182 1.3213
H -0.9970 -1.0672 -0.6245
H -0.0642 -1.8601 0.6400
C 0.6625 0.0963 0.1005

Rotational constants (GHz): 5.273, 1.392, 1.232

**CS(=O)(=O)c1cc2ccc(C(N)=O)cc2o1, C10H9NO4S**

25
CS(=O)(=O)c1cc2ccc(C(N)=O)cc2o1 C10H9NO4S
H 3.0529 0.4764 0.5405
H 2.0840 3.7267 -2.3137
C 0.1541 3.4449 -1.6539
H -1.5224 1.4504 -1.2501
C -0.5371 1.2222 -0.8730
H 2.5476 2.6284 -0.5369
C 1.0474 -0.2801 0.2488
C 0.4933 2.1477 -0.9859
C 2.0675 0.6700 0.1425
H -1.8969 -2.6249 2.9924
H -3.0228 -2.2742 1.6343
O -1.0801 -1.0168 -0.0645
N 1.2090 4.1756 -2.1199
C 1.7775 1.8723 -0.4779
O -0.9944 3.8308 -1.7517
O -1.7922 -3.9592 -0.2383
C -0.3447 -1.9732 0.5744
H -2.9393 -3.9185 2.3271
O -0.1556 -4.2866 1.6093
S -1.1399 -3.4923 0.9426
C -2.3784 -3.0144 2.1005
C 0.9368 -1.6031 0.8013
H 0.9692 4.9779 -2.6750
C -0.2193 0.0247 -0.2608
H 1.6836 -2.2046 1.2878

Rotational constants (GHz): 1.491, 0.215, 0.197